Relaxed molecules, calculated positions (Å). Atoms in no particular order

atom,x (Å),y (Å),z (Å)
O1,0.25,-2.47,-2.30
H2,-1.62,1.31,2.26
C3,-3.13,2.29,0.36
C4,-0.06,-0.13,2.03
F5,-3.82,1.72,1.35
S6,1.15,-2.01,-1.31
C7,-1.09,0.67,1.57
F8,-3.98,2.87,-0.46
O9,2.08,-0.98,-2.06
H10,3.75,0.15,-2.04
H11,-1.03,-0.22,-1.71
C12,0.28,-0.98,-0.18
H13,2.89,0.11,-0.48
C14,-1.43,0.64,0.22
O15,-2.44,1.38,-0.37
C16,-0.75,-0.19,-0.66
O17,1.96,-2.90,-0.55
H18,0.20,-0.11,3.08
H19,1.43,-1.61,1.51
H20,3.84,-1.31,-1.01
C21,0.64,-0.97,1.17
F22,-2.34,3.22,0.90
C23,3.22,-0.48,-1.33

Bonds of each atom but hydrogen, with their lengths:
O1: S6 1.41
C3: F5 1.33, F8 1.32, O15 1.36, F22 1.33
C4: C7 1.38, H18 1.08, C21 1.39
F5: C3 1.33
S6: O1 1.41, O9 1.58, C12 1.76, O17 1.42
C7: H2 1.08, C4 1.38, C14 1.39
F8: C3 1.32
O9: S6 1.58, C23 1.44
C12: S6 1.76, C16 1.38, C21 1.40
C14: C7 1.39, O15 1.38, C16 1.39
O15: C3 1.36, C14 1.38
C16: H11 1.09, C12 1.38, C14 1.39
O17: S6 1.42
C21: C4 1.39, C12 1.40, H19 1.07
F22: C3 1.33
C23: O9 1.44, H10 1.09, H13 1.09, H20 1.08

Double bonds: O1=S6, S6=O17
Aromatic bonds: C4:C7, C4:C21, C7:C14, C12:C16, C12:C21, C14:C16

SMILES: COS(=O)(=O)c1cccc(OC(F)(F)F)c1

Atoms in the order of the SMILES: C23, O9, S6, O17, O1, C12, C21, C4, C7, C14, O15, C3, F8, F22, F5, C16


atom,x (Å),y (Å),z (Å)
H1,-1.99,-1.27,1.42
C2,-0.11,1.66,-0.15
H3,-2.68,-2.84,0.97
C4,-1.52,-1.91,-0.53
H5,2.41,2.03,-2.35
H6,-3.38,-1.32,0.34
H7,1.10,0.38,-3.05
O8,-1.40,-0.68,-1.12
H9,-1.16,1.53,-0.36
H10,1.99,3.04,-0.96
H11,-0.08,0.13,4.05
C12,0.44,0.40,-2.19
O13,-0.20,1.02,2.18
C14,-2.47,-1.84,0.62
C15,1.00,-0.86,2.36
O16,-0.92,-2.88,-0.91
H17,-0.49,-1.36,-2.88
H18,2.66,1.42,-0.70
C19,1.04,-0.41,1.00
H20,1.53,-0.88,0.17
N21,0.64,1.50,-1.38
C22,-0.45,-0.59,-2.13
H23,0.03,2.69,0.20
C24,0.23,0.04,3.03
C25,0.30,0.73,0.95
C26,2.00,2.01,-1.34
H27,1.47,-1.73,2.78

Bonds of each atom but hydrogen, with their lengths:
C2: H9 1.08, N21 1.45, H23 1.10, C25 1.50
C4: O8 1.37, C14 1.49, O16 1.20
O8: C4 1.37, C22 1.39
C12: H7 1.08, N21 1.38, C22 1.33
O13: C24 1.37, C25 1.36
C14: H1 1.09, H3 1.08, C4 1.49, H6 1.08
C15: C19 1.43, C24 1.36, H27 1.07
O16: C4 1.20
C19: C15 1.43, H20 1.07, C25 1.36
N21: C2 1.45, C12 1.38, C26 1.45
C22: O8 1.39, C12 1.33, H17 1.08
C24: H11 1.07, O13 1.37, C15 1.36
C25: C2 1.50, O13 1.36, C19 1.36
C26: H5 1.09, H10 1.10, H18 1.09, N21 1.45

Double bonds: C4=O16, C12=C22
Aromatic bonds: O13:C24, O13:C25, C15:C19, C15:C24, C19:C25

SMILES: CC(=O)O/C=C\N(C)Cc1ccco1

Atoms in the order of the SMILES: C14, C4, O16, O8, C22, C12, N21, C26, C2, C25, C19, C15, C24, O13


atom,x (Å),y (Å),z (Å)
H1,-3.19,-0.40,1.57
C2,-0.05,-0.43,0.11
S3,-3.65,-1.34,0.74
C4,-2.01,-1.91,0.18
O5,0.66,0.59,-0.48
C6,-1.20,-0.82,-0.43
H7,-1.59,-0.33,-1.31
H8,3.39,2.36,-0.14
H9,-1.49,-2.38,1.01
H10,-2.24,-2.69,-0.55
H11,1.79,2.93,-0.68
C12,2.47,2.08,-0.63
H13,2.66,1.76,-1.65
H14,0.40,-0.85,0.99
C15,1.82,0.97,0.13
O16,2.23,0.46,1.14

Bonds of each atom but hydrogen, with their lengths:
C2: O5 1.38, C6 1.33, H14 1.07
S3: H1 1.34, C4 1.82
C4: S3 1.82, C6 1.49, H9 1.09, H10 1.09
O5: C2 1.38, C15 1.36
C6: C2 1.33, C4 1.49, H7 1.08
C12: H8 1.08, H11 1.09, H13 1.09, C15 1.49
C15: O5 1.36, C12 1.49, O16 1.20
O16: C15 1.20

Double bonds: C2=C6, C15=O16

SMILES: CC(=O)O/C=C/CS

Atoms in the order of the SMILES: C12, C15, O16, O5, C2, C6, C4, S3


atom,x (Å),y (Å),z (Å)
C1,-0.69,0.89,1.07
H2,1.33,-2.53,-0.13
H3,0.37,1.02,1.27
C4,-0.32,-1.24,-0.10
C5,2.77,0.31,-0.88
O6,-2.28,-0.03,-0.51
H7,-2.68,0.85,-0.52
H8,-0.41,0.68,-1.03
Cl9,-1.41,2.53,0.95
H10,-1.18,0.39,1.90
C11,1.95,-0.53,-0.60
H12,3.50,1.05,-1.13
H13,-1.02,-2.02,0.17
C14,-0.91,0.13,-0.23
C15,0.98,-1.51,-0.26

Bonds of each atom but hydrogen, with their lengths:
C1: H3 1.09, Cl9 1.80, H10 1.09, C14 1.52
C4: H13 1.08, C14 1.50, C15 1.34
C5: C11 1.21, H12 1.07
O6: H7 0.97, C14 1.41
Cl9: C1 1.80
C11: C5 1.21, C15 1.42
C14: C1 1.52, C4 1.50, O6 1.41, H8 1.09
C15: H2 1.09, C4 1.34, C11 1.42

Double bond: C4=C15
Triple bond: C5#C11

SMILES: C#C/C=C\[C@@H](O)CCl

Atoms in the order of the SMILES: C5, C11, C15, C4, C14, O6, C1, Cl9


atom,x (Å),y (Å),z (Å)
H1,-0.13,0.49,3.77
O2,1.15,0.55,-0.11
C3,0.08,-0.44,1.84
C4,0.24,-0.44,-3.44
C5,0.60,0.82,1.17
H6,1.41,1.23,1.76
H7,-1.85,-0.21,-2.53
H8,-0.20,1.55,1.10
O9,-0.95,0.31,-0.84
C10,-0.67,-0.21,3.13
O11,0.27,-1.54,1.37
H12,-1.63,0.24,2.89
S13,-1.45,-0.56,-3.76
H14,0.84,-0.69,-4.31
H15,-0.82,-1.15,3.64
C16,0.89,-0.10,-2.31
H17,1.97,-0.10,-2.31
C18,0.24,0.25,-1.05

Bonds of each atom but hydrogen, with their lengths:
O2: C5 1.42, C18 1.34
C3: C5 1.52, C10 1.51, O11 1.21
C4: S13 1.72, H14 1.09, C16 1.35
C5: O2 1.42, C3 1.52, H6 1.08, H8 1.09
O9: C18 1.21
C10: H1 1.09, C3 1.51, H12 1.09, H15 1.08
O11: C3 1.21
S13: C4 1.72, H7 1.34
C16: C4 1.35, H17 1.08, C18 1.46
C18: O2 1.34, O9 1.21, C16 1.46

Double bonds: C3=O11, C4=C16, O9=C18

SMILES: CC(=O)COC(=O)/C=C\S

Atoms in the order of the SMILES: C10, C3, O11, C5, O2, C18, O9, C16, C4, S13


atom,x (Å),y (Å),z (Å)
P1,0.86,-0.75,2.22
H2,0.24,0.88,-3.80
H3,0.02,1.23,1.05
O4,-2.17,0.10,-2.16
C5,0.10,0.19,-2.97
C6,0.97,0.43,3.63
C7,0.57,-0.16,-0.50
H8,1.35,-0.89,-0.71
O9,-1.64,-0.98,-4.05
H10,-0.18,1.65,-1.42
Br11,2.24,1.69,-1.92
H12,-2.59,-1.17,-4.00
H13,1.95,0.90,3.64
H14,-1.10,-1.75,3.24
H15,-1.55,-0.26,2.38
H16,1.76,1.02,0.85
H17,0.20,1.20,3.58
C18,0.50,0.83,-1.65
H19,0.86,-0.12,4.57
C20,0.80,0.49,0.85
H21,-1.23,-1.76,1.48
C22,-1.35,-0.22,-2.97
C23,-0.93,-1.15,2.34
H24,-0.38,-0.69,-0.50
H25,0.72,-0.69,-3.18

Bonds of each atom but hydrogen, with their lengths:
P1: C6 1.84, C20 1.85, C23 1.84
O4: C22 1.20
C5: H2 1.09, C18 1.52, C22 1.51, H25 1.10
C6: P1 1.84, H13 1.09, H17 1.09, H19 1.09
C7: H8 1.09, C18 1.52, C20 1.52, H24 1.09
O9: H12 0.97, C22 1.35
Br11: C18 1.96
C18: C5 1.52, C7 1.52, H10 1.09, Br11 1.96
C20: P1 1.85, H3 1.09, C7 1.52, H16 1.10
C22: O4 1.20, C5 1.51, O9 1.35
C23: P1 1.84, H14 1.09, H15 1.09, H21 1.10

Double bond: O4=C22

SMILES: CP(C)CC[C@@H](Br)CC(=O)O

Atoms in the order of the SMILES: C6, P1, C23, C20, C7, C18, Br11, C5, C22, O4, O9